**Reaction enthalpies from bond strengths, computed (isolated molecules, 298.15 K, bond dissociation enthalpies in kJ/mol, ±3 kJ/mol)**

CC(=O)NCc1ccc(N)cc1 + hydrogen chloride (Cl) → CC(=O)NCCl + aniline (Nc1ccccc1): ΔH 40.0 kJ/mol
  broken: C-C in CC(=O)NCc1ccc(N)cc1 407.0, Cl-H in hydrogen chloride (Cl) 431.1
  formed: C-Cl in CC(=O)NCCl 322.6, C-H in aniline (Nc1ccccc1) 475.5

CC(=O)CNS(=O)(=O)Cc1ccccc1 + chlorine (ClCl) → hydrogen chloride (Cl) + CC(=O)CNS(=O)(=O)C(Cl)c1ccccc1: ΔH -95.9 kJ/mol
  broken: H-C in CC(=O)CNS(=O)(=O)Cc1ccccc1 383.4, Cl-Cl in chlorine (ClCl) 242.0
  formed: H-Cl in hydrogen chloride (Cl) 431.1, C-Cl in CC(=O)CNS(=O)(=O)C(Cl)c1ccccc1 290.2